Calculated vibrations of N#CCC(=O)C=O, C4H3NO2 (gas phase, harmonic)

Frequencies (harmonic, cm-1): 50, 124, 133, 222, 340, 404, 446, 530, 637, 830, 855, 979, 1017, 1178, 1218, 1361, 1374, 1438, 1768, 1788, 2313, 3001, 3069, 3109
Zero-point energy: 40.3 kcal/mol
Entropy at 298.15 K (vibrations below 60 cm^-1 counted as 60): 352.1 J/(mol K)
Rotational constants (GHz): 6.799, 1.603, 1.307